Distorted molecules, computed positions (Å) and forces (eV/Å, ±0.009). Atoms in the order of the SMILES, hydrogens last

## CN(C)C[C@@](N)(O)[S@@](C)=O

Energy above the relaxed shape: 0.162 eV

atom  x (Å)   y (Å)   z (Å)   Fx (eV/Å)  Fy (eV/Å)  Fz (eV/Å)
C1    2.459   -1.694  -0.180  0.012      -0.001     0.000
N2    1.645   -0.532  0.138   -0.002     0.022      -0.004
C3    2.364   0.686   -0.219  -0.031     -0.005     0.004
C4    0.357   -0.622  -0.531  0.015      -0.010     0.004
C5    -0.706  0.254   0.137   -0.011     0.004      0.024
N6    -0.731  -0.007  1.532   0.054      0.002      0.020
O7    -0.586  1.618   -0.162  0.004      -0.012     -0.003
S8    -2.328  -0.256  -0.650  -0.002     -0.050     0.049
C9    -3.420  0.543   0.526   0.054      -1.237     2.104
O10   -2.355  0.605   -1.877  -0.015     0.012      0.029
H11   3.405   -1.627  0.355   -0.005     -0.002     -0.001
H12   2.678   -1.769  -1.255  -0.001     -0.003     -0.002
H13   1.948   -2.602  0.135   -0.001     -0.001     0.000
H14   3.302   0.716   0.331   0.016      0.004      0.004
H15   1.772   1.559   0.037   0.008      -0.008     0.000
H16   2.589   0.722   -1.295  0.000      -0.001     -0.003
H17   0.017   -1.656  -0.463  0.002      0.007      -0.002
H18   0.414   -0.352  -1.596  -0.004     -0.003     -0.010
H19   -1.106  0.786   2.034   -0.007     -0.009     -0.005
H20   0.222   -0.181  1.837   -0.020     0.005      -0.010
H21   -1.019  1.734   -1.030  0.001      0.010      -0.001
H22   -3.383  -0.047  1.564   -0.091     1.328      -2.355
H23   -3.117  1.582   0.634   0.019      -0.002     0.080
H24   -4.415  0.486   0.091   0.003      -0.049     0.078

Bond to hydrogen, length, relaxed length, force on H away from its neighbour:
C1–H11 1.089 1.089 -0.005
C1–H12 1.100 1.100 0.002
C1–H13 1.088 1.088 0.001
C3–H14 1.088 1.088 0.016
C3–H15 1.085 1.085 -0.011
C3–H16 1.100 1.100 0.003
C4–H17 1.091 1.091 -0.007
C4–H18 1.100 1.100 0.009
N6–H19 1.011 1.011 -0.007
N6–H20 1.016 1.016 -0.023
O7–H21 0.977 0.977 0.002
C9–H22 1.195 1.087 -2.705
C9–H23 1.088 1.088 0.011
C9–H24 1.087 1.087 -0.031

## C[C@@H](C[C@@H]1CO1)OC(=O)CCCO

Energy above the relaxed shape: 6.785 eV

atom  x (Å)   y (Å)   z (Å)   Fx (eV/Å)  Fy (eV/Å)  Fz (eV/Å)
C1    1.549   -2.030  -1.763  -8.267     5.068      -3.373
C2    0.692   -1.377  -0.639  3.519      2.668      0.892
C3    1.542   -0.579  0.378   4.866      0.762      -0.648
C4    2.654   -1.472  1.285   -11.733    1.569      -5.677
C5    3.914   -1.206  1.389   8.859      1.236      5.448
O6    3.569   -2.057  0.420   0.623      -2.343     -3.047
O7    -0.246  -0.359  -1.095  1.909      -1.609     -1.842
C8    -1.220  -0.023  -0.315  -2.454     1.939      -1.063
O9    -1.491  -0.483  0.763   0.195      -0.123     0.239
C10   -2.126  1.035   -1.123  -1.174     -1.155     2.659
C11   -3.237  1.560   -0.170  0.881      2.359      0.509
C12   -2.536  2.879   0.762   -9.798     -10.348    5.095
O13   -1.499  2.370   1.301   6.468      0.422      1.657
H14   2.215   -2.699  -1.515  2.808      -3.819     1.594
H15   0.417   -2.414  -2.397  4.049      0.429      1.005
H16   2.037   -1.222  -2.356  -0.494     -0.679     0.233
H17   0.209   -2.128  -0.160  -1.936     -2.090     1.464
H18   1.055   0.102   1.022   -1.223     0.176      0.813
H19   2.250   0.134   -0.183  -1.062     -0.959     0.156
H20   1.883   -2.097  1.514   -0.589     -2.519     3.207
H21   4.313   -1.796  2.313   0.471      1.639      -1.460
H22   4.382   -0.275  1.066   -0.122     -0.072     0.516
H23   -2.576  0.493   -1.955  0.277      0.019      -0.074
H24   -1.630  1.928   -1.453  0.870      -0.092     -0.413
H25   -3.730  0.835   0.497   0.665      0.151      -0.196
H26   -4.026  2.062   -0.707  -0.362     -0.039     -0.572
H27   -2.422  3.581   0.179   1.336      7.395      -5.337
H28   -3.446  2.913   1.623   1.961      1.172      -2.320
H29   -1.645  1.604   1.812   -0.543     -1.155     0.535

Bond to hydrogen, length, relaxed length, force on H away from its neighbour:
C1–H14 0.976 1.088 4.939
C1–H15 1.353 1.087 -3.980
C1–H16 1.115 1.088 -0.832
C2–H17 1.013 1.090 3.164
C3–H18 1.056 1.091 1.173
C3–H19 1.151 1.092 -1.324
C4–H20 1.019 1.086 2.712
C5–H21 1.167 1.083 -1.824
C5–H22 1.091 1.083 -0.267
C10–H23 1.090 1.092 -0.067
C10–H24 1.073 1.091 0.452
C11–H25 1.102 1.091 -0.516
C11–H26 1.078 1.091 0.532
C12–H27 0.920 1.091 9.194
C12–H28 1.253 1.093 -2.986
O13–H29 0.932 0.962 1.327

## C[S@@](=O)N[C@@H](CO)C(=O)O

Energy above the relaxed shape: 0.429 eV

atom  x (Å)   y (Å)   z (Å)   Fx (eV/Å)  Fy (eV/Å)  Fz (eV/Å)
C1    -2.463  1.067   0.257   -0.041     0.028      -0.035
S2    -1.506  0.832   -1.233  -0.024     0.049      0.077
O3    -0.724  2.096   -1.347  -0.009     -0.044     -0.004
N4    -0.529  -0.396  -0.715  -1.938     4.995      5.853
C5    0.526   -0.188  0.279   -0.070     0.045      0.076
C6    0.751   -1.488  1.037   -0.023     -0.018     0.014
O7    1.160   -2.515  0.158   -0.027     0.017      0.025
C8    1.852   0.286   -0.344  0.006      -0.005     -0.035
O9    2.882   -0.313  -0.142  -0.005     0.002      0.014
O10   1.817   1.368   -1.100  -0.008     0.007      0.003
H11   -3.029  0.162   0.461   -0.001     -0.011     0.003
H12   -1.803  1.318   1.084   0.016      0.002      0.001
H13   -3.129  1.904   0.059   0.015      -0.022     0.010
H14   -0.296  -0.947  -1.373  2.039      -5.035     -5.971
H15   0.195   0.589   0.971   0.025      -0.018     -0.005
H16   -0.192  -1.805  1.479   0.020      0.007      -0.006
H17   1.483   -1.324  1.828   -0.005     -0.001     -0.003
H18   2.067   -2.299  -0.083  0.021      -0.002     -0.016
H19   0.903   1.731   -1.185  0.009      0.003      0.001

Bond to hydrogen, length, relaxed length, force on H away from its neighbour:
C1–H11 1.087 1.087 0.010
C1–H12 1.087 1.087 0.011
C1–H13 1.088 1.088 -0.028
N4–H14 0.889 1.011 8.072
C5–H15 1.092 1.092 -0.024
C6–H16 1.089 1.089 -0.022
C6–H17 1.090 1.090 -0.006
O7–H18 0.963 0.963 0.023
O10–H19 0.987 0.987 -0.007

## COC(CBr)(OC)c1ccc(C)cc1

Energy above the relaxed shape: 0.302 eV

atom  x (Å)   y (Å)   z (Å)   Fx (eV/Å)  Fy (eV/Å)  Fz (eV/Å)
C1    3.245   -1.471  -0.189  -0.091     0.054      -0.019
O2    2.133   -0.601  -0.324  0.570      0.453      -0.085
C3    0.966   -1.017  0.324   0.839      2.920      1.084
C4    1.181   -1.357  1.800   0.119      0.278      0.319
Br5   1.968   0.109   2.782   0.015      0.006      0.038
O6    0.538   -2.151  -0.146  -1.926     -4.816     -2.761
C7    0.224   -2.238  -1.581  0.346      0.750      0.833
C8    -0.060  0.086   0.153   0.083      0.435      0.112
C9    -1.390  -0.176  0.477   0.032      -0.002     -0.030
C10   -2.353  0.816   0.357   -0.016     -0.008     -0.004
C11   -2.014  2.094   -0.087  -0.027     -0.007     0.014
C12   -3.050  3.178   -0.183  -0.012     0.008      -0.012
C13   -0.684  2.345   -0.412  0.040      0.012      -0.023
C14   0.289   1.356   -0.291  -0.071     0.037      0.021
H15   2.969   -2.504  -0.404  0.023      -0.007     0.009
H16   3.678   -1.404  0.811   0.010      -0.010     0.001
H17   3.979   -1.134  -0.914  0.007      -0.016     0.000
H18   0.227   -1.573  2.266   -0.014     0.002      0.005
H19   1.842   -2.210  1.905   0.010      -0.001     -0.024
H20   -0.559  -1.519  -1.821  0.037      -0.036     0.006
H21   -0.113  -3.240  -1.827  0.084      -0.042     0.473
H22   1.118   -1.997  -2.155  -0.042     -0.016     0.026
H23   -1.673  -1.167  0.807   -0.009     0.003      0.010
H24   -3.382  0.595   0.609   -0.001     0.003      -0.004
H25   -4.037  2.762   -0.378  0.005      0.000      0.002
H26   -2.811  3.880   -0.979  0.000      0.000      0.004
H27   -3.106  3.741   0.749   -0.002     0.002      0.003
H28   -0.400  3.328   -0.764  -0.003     0.007      -0.002
H29   1.317   1.567   -0.540  -0.005     -0.007     0.005

Bond to hydrogen, length, relaxed length, force on H away from its neighbour:
C1–H15 1.091 1.091 -0.001
C1–H16 1.092 1.092 0.004
C1–H17 1.085 1.085 0.000
C4–H18 1.083 1.083 0.014
C4–H19 1.084 1.084 0.005
C7–H20 1.090 1.090 -0.052
C7–H21 1.085 1.085 -0.095
C7–H22 1.089 1.089 -0.052
C9–H23 1.082 1.082 0.003
C10–H24 1.082 1.082 -0.001
C12–H25 1.089 1.089 -0.005
C12–H26 1.088 1.088 -0.003
C12–H27 1.090 1.090 0.004
C13–H28 1.082 1.082 0.006
C14–H29 1.079 1.079 -0.007